# Computed reaction thermochemistry (gas phase, 298.15 K, from a machine-learned potential, ±0.5 kcal/mol)

reaction,reaction enthalpy (kcal/mol),ΔG (kcal/mol)
CC(O)CN + chlorine (ClCl) = CC(O)C(N)Cl + hydrogen chloride (Cl),-35.3,-34.7
CC(O)Cl = acetyl chloride (CC(=O)Cl) + hydrogen ([H][H]),11.0,1.9
CC(O)F + chlorine (ClCl) = CC(O)(F)Cl + hydrogen chloride (Cl),-32.7,-32.0
CC(O)N(C)C = C=CN(C)C + water (O),11.0,-0.5
CC(O)OC(F)(F)F = C=COC(F)(F)F + water (O),19.4,7.7
CC(O)P(C)C + chlorine (ClCl) = CP(C)C(C)(O)Cl + hydrogen chloride (Cl),-34.6,-33.4